**Reaction enthalpies from bond strengths (calculated, gas phase, 298.15 K, bond dissociation enthalpies in kJ/mol, from a machine-learned potential, ±2 kJ/mol)**

CSc1cocc1SC + hydrogen ([H][H]) -> methanethiol (CS) + CSc1ccoc1
Broken: S-C in CSc1cocc1SC 397, H-H in hydrogen ([H][H]) 435
Formed: S-H in methanethiol (CS) 360, C-H in CSc1ccoc1 504
ΔH = 832 - 864 = -32 kJ/mol